Conformers, computed (gas phase, atoms numbered as in the SMILES, hydrogens last, ±0.1 kcal/mol)

O=C1CC[C@@H](C(F)(F)F)C[C@@H]1O:

conformer  shape                                                                      energy above the lowest (kcal/mol)
1          C4-C5-C6-F7 -178°; C10-C11-O12-H21 170°                                    0.00
2          C4-C5-C6-F7 -174°; C10-C11-O12-H21 -144°; hydrogen bond O12-H···O1 2.09 Å  0.85
3          C4-C5-C6-F7 62°; C10-C11-O12-H21 -48°                                      3.39

O=C1CC[C@@H](C2CC2)C[C@@H]1Br:

conformer  shape              energy above the lowest (kcal/mol)
1          C4-C5-C6-C7 -154°  0.00
2          C4-C5-C6-C7 -28°   1.88
3          C4-C5-C6-C7 -84°   4.55
4          C4-C5-C6-C7 30°    5.86
5          C4-C5-C6-C7 -81°   5.98

O=C1CC[C@@H](C2CC2)C[C@H]1Br:

conformer  shape              energy above the lowest (kcal/mol)
1          C4-C5-C6-C7 -153°  0.00
2          C4-C5-C6-C7 -27°   1.72
3          C4-C5-C6-C7 79°    1.73
4          C4-C5-C6-C7 -82°   3.21
5          C4-C5-C6-C7 -156°  4.15

O=C1CC[C@@H](C2CC2)C[C@H]1C(F)(F)F:

conformer  shape                                   energy above the lowest (kcal/mol)
1          C4-C5-C6-C7 -83°; C9-C10-C11-F12 61°    0.00
2          C4-C5-C6-C7 -27°; C9-C10-C11-F12 -177°  1.72
3          C4-C5-C6-C7 79°; C9-C10-C11-F12 -177°   1.75
4          C4-C5-C6-C7 -155°; C9-C10-C11-F12 -55°  4.06
5          C4-C5-C6-C7 -44°; C9-C10-C11-F12 -52°   5.39